## Vibrations of ONc1c[nH]nc1SCc1ccccc1, C10H11N3OS, calculated (gas phase, harmonic)

Harmonic vibrations (cm^-1): 31, 51, 55, 80, 100, 126, 170, 237, 260, 309, 330, 346, 391, 411, 469, 489, 502, 533, 568, 628, 651, 692, 704, 710, 727, 781, 784, 821, 858, 898, 908, 931, 954, 987, 1005, 1018, 1047, 1049, 1074, 1095, 1118, 1160, 1176, 1198, 1216, 1231, 1267, 1330, 1333, 1361, 1362, 1380, 1398, 1473, 1481, 1488, 1521, 1531, 1628, 1631, 1651, 3064, 3125, 3173, 3174, 3189, 3198, 3210, 3291, 3479, 3686, 3827
Zero-point energy: 5.525 eV
Entropy at 298.15 K (vibrations below 60 cm^-1 counted as 60): 489.5 J/(mol K)
Rotational constants (GHz): 0.774, 0.515, 0.401